## Bond dissociation enthalpy by substituent, calculated (isolated molecules, 298.15 K, ±2 kJ/mol)

| substituent | molecule | product | bond dissociation enthalpy (kJ/mol) |
| --- | --- | --- | --- |
| dimethylamino | CN(C)c1cccc([N+](=O)[O-])c1 | CN(C)c1[c]ccc([N+](=O)[O-])c1 + [H] | 468 |
| tert-butyl | CC(C)(C)c1cccc([N+](=O)[O-])c1 | CC(C)(C)c1[c]ccc([N+](=O)[O-])c1 + [H] | 468 |
| carbamoyl | NC(=O)c1cccc([N+](=O)[O-])c1 | NC(=O)c1[c]ccc([N+](=O)[O-])c1 + [H] | 470 |
| isopropyl | CC(C)c1cccc([N+](=O)[O-])c1 | CC(C)c1[c]ccc([N+](=O)[O-])c1 + [H] | 472 |
| vinyl | C=Cc1cccc([N+](=O)[O-])c1 | C=Cc1[c]ccc([N+](=O)[O-])c1 + [H] | 472 |
| cyclopropyl | O=[N+]([O-])c1cccc(C2CC2)c1 | O=[N+]([O-])c1cc[c]c(C2CC2)c1 + [H] | 472 |
| aminomethyl | NCc1cccc([N+](=O)[O-])c1 | NCc1[c]ccc([N+](=O)[O-])c1 + [H] | 473 |
| phenyl | O=[N+]([O-])c1cccc(-c2ccccc2)c1 | O=[N+]([O-])c1cc[c]c(-c2ccccc2)c1 + [H] | 473 |
| methyl | Cc1cccc([N+](=O)[O-])c1 | Cc1[c]ccc([N+](=O)[O-])c1 + [H] | 473 |
| ethyl | CCc1cccc([N+](=O)[O-])c1 | CCc1[c]ccc([N+](=O)[O-])c1 + [H] | 473 |
| acetyl | CC(=O)c1cccc([N+](=O)[O-])c1 | CC(=O)c1[c]ccc([N+](=O)[O-])c1 + [H] | 474 |
| methylthio | CSc1cccc([N+](=O)[O-])c1 | CSc1[c]ccc([N+](=O)[O-])c1 + [H] | 474 |
| H | O=[N+]([O-])c1ccccc1 | O=[N+]([O-])c1cc[c]cc1 + [H] | 474 |
| benzyl | O=[N+]([O-])c1cccc(Cc2ccccc2)c1 | O=[N+]([O-])c1cc[c]c(Cc2ccccc2)c1 + [H] | 474 |
| hydroxymethyl | O=[N+]([O-])c1cccc(CO)c1 | O=[N+]([O-])c1cc[c]c(CO)c1 + [H] | 475 |
| mercapto | O=[N+]([O-])c1cccc(S)c1 | O=[N+]([O-])c1cc[c]c(S)c1 + [H] | 475 |
| acetamido | CC(=O)Nc1cccc([N+](=O)[O-])c1 | CC(=O)Nc1[c]ccc([N+](=O)[O-])c1 + [H] | 476 |
| amino | Nc1cccc([N+](=O)[O-])c1 | Nc1[c]ccc([N+](=O)[O-])c1 + [H] | 476 |
| methoxy | COc1cccc([N+](=O)[O-])c1 | COc1[c]ccc([N+](=O)[O-])c1 + [H] | 476 |
| acetoxy | CC(=O)Oc1cccc([N+](=O)[O-])c1 | CC(=O)Oc1[c]ccc([N+](=O)[O-])c1 + [H] | 477 |
| hydroxy | O=[N+]([O-])c1cccc(O)c1 | O=[N+]([O-])c1cc[c]c(O)c1 + [H] | 478 |
| formyl | O=Cc1cccc([N+](=O)[O-])c1 | O=Cc1[c]ccc([N+](=O)[O-])c1 + [H] | 479 |
| ethynyl | C#Cc1cccc([N+](=O)[O-])c1 | C#Cc1[c]ccc([N+](=O)[O-])c1 + [H] | 480 |
| bromo | O=[N+]([O-])c1cccc(Br)c1 | O=[N+]([O-])c1cc[c]c(Br)c1 + [H] | 480 |
| methoxycarbonyl | COC(=O)c1cccc([N+](=O)[O-])c1 | COC(=O)c1[c]ccc([N+](=O)[O-])c1 + [H] | 480 |
| carboxy | O=C(O)c1cccc([N+](=O)[O-])c1 | O=C(O)c1[c]ccc([N+](=O)[O-])c1 + [H] | 480 |
| trifluoromethyl | O=[N+]([O-])c1cccc(C(F)(F)F)c1 | O=[N+]([O-])c1cc[c]c(C(F)(F)F)c1 + [H] | 481 |
| chloro | O=[N+]([O-])c1cccc(Cl)c1 | O=[N+]([O-])c1cc[c]c(Cl)c1 + [H] | 482 |
| methylsulfonyl | CS(=O)(=O)c1cccc([N+](=O)[O-])c1 | CS(=O)(=O)c1[c]ccc([N+](=O)[O-])c1 + [H] | 482 |
| cyano | N#Cc1cccc([N+](=O)[O-])c1 | N#Cc1[c]ccc([N+](=O)[O-])c1 + [H] | 482 |
| fluoro | O=[N+]([O-])c1cccc(F)c1 | O=[N+]([O-])c1cc[c]c(F)c1 + [H] | 485 |
| nitro | O=[N+]([O-])c1cccc([N+](=O)[O-])c1 | O=[N+]([O-])c1[c]ccc([N+](=O)[O-])c1 + [H] | 486 |

| substituent | molecule | product | bond dissociation enthalpy (kJ/mol) |
| --- | --- | --- | --- |
| silyl | CN(Cc1ccc(F)cc1)C(=O)C[SiH3] | C[N]C(=O)C[SiH3] + [CH2]c1ccc(F)cc1 | 327 |
| H | CC(=O)N(C)Cc1ccc(F)cc1 | C[N]C(C)=O + [CH2]c1ccc(F)cc1 | 327 |
| methylthio | CSCC(=O)N(C)Cc1ccc(F)cc1 | C[N]C(=O)CSC + [CH2]c1ccc(F)cc1 | 328 |
| allyl | C=CCCC(=O)N(C)Cc1ccc(F)cc1 | C=CCCC(=O)[N]C + [CH2]c1ccc(F)cc1 | 329 |
| fluoro | CN(Cc1ccc(F)cc1)C(=O)CF | C[N]C(=O)CF + [CH2]c1ccc(F)cc1 | 330 |
| 2-furyl | CN(Cc1ccc(F)cc1)C(=O)Cc1ccco1 | C[N]C(=O)Cc1ccco1 + [CH2]c1ccc(F)cc1 | 332 |

| substituent | molecule | product | bond dissociation enthalpy (kJ/mol) |
| --- | --- | --- | --- |
| ethynyl | C#CCNc1cccc(OC(C)=O)c1 | C#CCNc1cc[c]c(OC(C)=O)c1 + [H] | 480 |
| formyl | CC(=O)Oc1cccc(NCC=O)c1 | CC(=O)Oc1[c]ccc(NCC=O)c1 + [H] | 480 |
| methoxy | COCNc1cccc(OC(C)=O)c1 | COCNc1cc[c]c(OC(C)=O)c1 + [H] | 481 |
| bromo | CC(=O)Oc1cccc(NCBr)c1 | CC(=O)Oc1[c]ccc(NCBr)c1 + [H] | 481 |
| isopropyl | CC(=O)Oc1cccc(NCC(C)C)c1 | CC(=O)Oc1[c]ccc(NCC(C)C)c1 + [H] | 481 |
| ethyl | CCCNc1cccc(OC(C)=O)c1 | CCCNc1cc[c]c(OC(C)=O)c1 + [H] | 481 |
| carboxy | CC(=O)Oc1cccc(NCC(=O)O)c1 | CC(=O)Oc1[c]ccc(NCC(=O)O)c1 + [H] | 481 |
| dimethylamino | CC(=O)Oc1cccc(NCN(C)C)c1 | CC(=O)Oc1[c]ccc(NCN(C)C)c1 + [H] | 481 |
| hydroxymethyl | CC(=O)Oc1cccc(NCCO)c1 | CC(=O)Oc1[c]ccc(NCCO)c1 + [H] | 482 |
| aminomethyl | CC(=O)Oc1cccc(NCCN)c1 | CC(=O)Oc1[c]ccc(NCCN)c1 + [H] | 482 |
| acetoxy | CC(=O)OCNc1cccc(OC(C)=O)c1 | CC(=O)OCNc1cc[c]c(OC(C)=O)c1 + [H] | 482 |
| methylsulfonyl | CC(=O)Oc1cccc(NCS(C)(=O)=O)c1 | CC(=O)Oc1[c]ccc(NCS(C)(=O)=O)c1 + [H] | 482 |
| acetyl | CC(=O)CNc1cccc(OC(C)=O)c1 | CC(=O)CNc1cc[c]c(OC(C)=O)c1 + [H] | 483 |
| phenyl | CC(=O)Oc1cccc(NCc2ccccc2)c1 | CC(=O)Oc1[c]ccc(NCc2ccccc2)c1 + [H] | 484 |
| vinyl | C=CCNc1cccc(OC(C)=O)c1 | C=CCNc1cc[c]c(OC(C)=O)c1 + [H] | 484 |
| carbamoyl | CC(=O)Oc1cccc(NCC(N)=O)c1 | CC(=O)Oc1[c]ccc(NCC(N)=O)c1 + [H] | 484 |
| hydroxy | CC(=O)Oc1cccc(NCO)c1 | CC(=O)Oc1[c]ccc(NCO)c1 + [H] | 484 |
| fluoro | CC(=O)Oc1cccc(NCF)c1 | CC(=O)Oc1[c]ccc(NCF)c1 + [H] | 484 |
| chloro | CC(=O)Oc1cccc(NCCl)c1 | CC(=O)Oc1[c]ccc(NCCl)c1 + [H] | 484 |
| cyclopropyl | CC(=O)Oc1cccc(NCC2CC2)c1 | CC(=O)Oc1[c]ccc(NCC2CC2)c1 + [H] | 484 |
| methylthio | CSCNc1cccc(OC(C)=O)c1 | CSCNc1cc[c]c(OC(C)=O)c1 + [H] | 484 |
| tert-butyl | CC(=O)Oc1cccc(NCC(C)(C)C)c1 | CC(=O)Oc1[c]ccc(NCC(C)(C)C)c1 + [H] | 484 |
| methyl | CCNc1cccc(OC(C)=O)c1 | CCNc1cc[c]c(OC(C)=O)c1 + [H] | 484 |
| acetamido | CC(=O)NCNc1cccc(OC(C)=O)c1 | CC(=O)NCNc1cc[c]c(OC(C)=O)c1 + [H] | 484 |
| H | CNc1cccc(OC(C)=O)c1 | CNc1cc[c]c(OC(C)=O)c1 + [H] | 484 |
| methoxycarbonyl | COC(=O)CNc1cccc(OC(C)=O)c1 | COC(=O)CNc1cc[c]c(OC(C)=O)c1 + [H] | 484 |
| amino | CC(=O)Oc1cccc(NCN)c1 | CC(=O)Oc1[c]ccc(NCN)c1 + [H] | 484 |
| mercapto | CC(=O)Oc1cccc(NCS)c1 | CC(=O)Oc1[c]ccc(NCS)c1 + [H] | 484 |
| cyano | CC(=O)Oc1cccc(NCC#N)c1 | CC(=O)Oc1[c]ccc(NCC#N)c1 + [H] | 485 |
| nitro | CC(=O)Oc1cccc(NC[N+](=O)[O-])c1 | CC(=O)Oc1[c]ccc(NC[N+](=O)[O-])c1 + [H] | 485 |
| trifluoromethyl | CC(=O)Oc1cccc(NCC(F)(F)F)c1 | CC(=O)Oc1[c]ccc(NCC(F)(F)F)c1 + [H] | 485 |